# Bond lengths and angles of COCC=C=CCCOC (computed, gas phase, atoms numbered as in the SMILES, hydrogens last)

bond    length (Å)
C1-O2   1.411
O2-C3   1.414
C3-C4   1.505
C4=C5   1.309
C5=C6   1.308
C6-C7   1.504
C7-C8   1.515
C8-O9   1.410
O9-C10  1.408

angle      value (degrees)
C1-O2-C3   112.3
O2-C3-C4   112.5
C3-C4-C5   123.3
C4-C5-C6   178.5
C5-C6-C7   123.5
C6-C7-C8   112.0
C7-C8-O9   108.4
C8-O9-C10  111.6